Vibrations (computed, gas phase, harmonic)

**C[Si](C)(C)[C@@]12NC[C@@H](OCc3ccncn3)C[C@H]1CCO2, C15H25N3O2Si**

Harmonic vibrations (cm^-1): 18, 24, 38, 51, 58, 140, 152, 157, 170, 184, 193, 195, 202, 209, 216, 222, 232, 236, 244, 276, 298, 326, 349, 371, 386, 423, 447, 477, 488, 510, 524, 578, 619, 645, 650, 681, 687, 690, 692, 698, 758, 764, 770, 831, 834, 854, 854, 858, 861, 866, 895, 919, 938, 951, 986, 991, 1002, 1008, 1020, 1022, 1048, 1070, 1077, 1088, 1122, 1144, 1150, 1164, 1177, 1182, 1187, 1208, 1210, 1223, 1244, 1278, 1281, 1284, 1286, 1294, 1299, 1301, 1317, 1322, 1340, 1361, 1379, 1388, 1392, 1410, 1421, 1438, 1459, 1463, 1465, 1469, 1472, 1478, 1481, 1488, 1501, 1506, 1507, 1513, 1534, 1605, 1631, 2971, 2993, 3007, 3022, 3023, 3028, 3042, 3050, 3052, 3053, 3091, 3094, 3095, 3097, 3104, 3106, 3108, 3112, 3115, 3118, 3126, 3179, 3189, 3221, 3518
Zero-point energy: 245.8 kcal/mol
Entropy at 298.15 K (vibrations below 60 cm^-1 counted as 60): 628.0 J/(mol K)
Rotational constants (GHz): 0.649, 0.136, 0.131

**C[Si](C)(C)[C@@]12NC[C@H](OCc3ccncn3)C[C@@H]1CCO2, C15H25N3O2Si**

Harmonic vibrations (cm^-1): 13, 22, 31, 35, 72, 94, 106, 133, 140, 158, 161, 175, 183, 184, 191, 194, 211, 216, 253, 257, 284, 292, 345, 372, 384, 411, 431, 469, 495, 504, 556, 600, 633, 645, 675, 681, 690, 698, 700, 738, 749, 758, 762, 766, 847, 855, 856, 856, 862, 866, 901, 923, 928, 946, 980, 986, 1008, 1011, 1021, 1038, 1045, 1051, 1079, 1092, 1106, 1117, 1151, 1165, 1185, 1190, 1199, 1208, 1220, 1234, 1240, 1260, 1273, 1283, 1284, 1288, 1291, 1301, 1320, 1329, 1334, 1349, 1376, 1382, 1396, 1402, 1421, 1434, 1460, 1462, 1465, 1470, 1475, 1482, 1491, 1501, 1505, 1509, 1512, 1520, 1539, 1605, 1634, 2994, 3003, 3006, 3026, 3026, 3026, 3029, 3033, 3041, 3063, 3069, 3075, 3088, 3091, 3105, 3106, 3109, 3113, 3117, 3119, 3128, 3176, 3189, 3236, 3558
Zero-point energy: 245.2 kcal/mol
Entropy at 298.15 K (vibrations below 60 cm^-1 counted as 60): 646.4 J/(mol K)
Rotational constants (GHz): 0.794, 0.109, 0.103

**C[Si](C)(C)[C@@]12NCC[C@@H]1[C@@H](N)NC[C@@H]2CCCc1cscn1, C16H30N4SSi**

Harmonic vibrations (cm^-1): 13, 38, 40, 56, 69, 78, 88, 128, 134, 149, 165, 178, 188, 196, 206, 212, 215, 220, 235, 254, 266, 272, 279, 302, 306, 317, 331, 376, 394, 422, 458, 478, 496, 501, 576, 600, 638, 646, 668, 669, 684, 688, 693, 695, 738, 750, 768, 769, 784, 792, 825, 829, 846, 853, 858, 861, 874, 888, 894, 906, 921, 927, 934, 938, 958, 990, 1018, 1038, 1058, 1067, 1077, 1097, 1112, 1120, 1129, 1153, 1158, 1162, 1172, 1190, 1200, 1236, 1242, 1254, 1260, 1269, 1280, 1286, 1288, 1294, 1296, 1310, 1338, 1342, 1344, 1358, 1360, 1364, 1380, 1385, 1406, 1411, 1415, 1434, 1453, 1459, 1460, 1462, 1471, 1472, 1478, 1482, 1484, 1492, 1495, 1504, 1515, 1537, 1560, 1660, 2972, 3000, 3004, 3017, 3019, 3021, 3024, 3037, 3039, 3040, 3042, 3074, 3078, 3084, 3088, 3090, 3094, 3096, 3097, 3102, 3110, 3111, 3118, 3131, 3228, 3254, 3461, 3485, 3512, 3574
Zero-point energy: 284.2 kcal/mol
Entropy at 298.15 K (vibrations below 60 cm^-1 counted as 60): 678.8 J/(mol K)
Rotational constants (GHz): 0.431, 0.154, 0.133

**C[Si](C)(C)[C@@]12NCC[C@H]1[C@H](N)NC[C@@H]2CCCc1cscn1, C16H30N4SSi**

Harmonic vibrations (cm^-1): 25, 35, 42, 56, 64, 79, 97, 125, 135, 144, 158, 181, 192, 197, 205, 218, 220, 229, 233, 239, 244, 251, 262, 276, 294, 296, 340, 381, 416, 449, 465, 494, 513, 538, 544, 568, 613, 624, 638, 646, 669, 672, 682, 690, 696, 760, 771, 776, 784, 793, 814, 850, 853, 856, 858, 858, 874, 879, 885, 900, 915, 936, 940, 949, 966, 993, 1015, 1027, 1048, 1076, 1084, 1103, 1115, 1121, 1143, 1152, 1163, 1183, 1187, 1196, 1224, 1229, 1234, 1245, 1260, 1271, 1285, 1290, 1295, 1297, 1311, 1317, 1327, 1333, 1343, 1354, 1367, 1383, 1391, 1393, 1408, 1422, 1424, 1437, 1448, 1455, 1459, 1460, 1470, 1474, 1476, 1481, 1482, 1486, 1498, 1507, 1519, 1532, 1559, 1649, 2934, 2966, 2988, 3002, 3008, 3013, 3022, 3023, 3026, 3026, 3034, 3061, 3065, 3069, 3074, 3080, 3091, 3097, 3100, 3108, 3110, 3112, 3118, 3133, 3191, 3229, 3476, 3537, 3551, 3570
Zero-point energy: 283.9 kcal/mol
Entropy at 298.15 K (vibrations below 60 cm^-1 counted as 60): 682.0 J/(mol K)
Rotational constants (GHz): 0.396, 0.142, 0.138

**C[Si](C)(C)[C@@]12SC[C@@H]1CC[C@@]2(O)CO, C10H20O2SSi**

Harmonic vibrations (cm^-1): 65, 67, 106, 117, 134, 146, 159, 167, 177, 187, 210, 222, 232, 243, 264, 272, 318, 331, 364, 410, 438, 470, 488, 529, 536, 628, 638, 665, 688, 691, 705, 736, 758, 772, 808, 835, 857, 862, 869, 880, 921, 935, 965, 975, 988, 1016, 1047, 1084, 1097, 1137, 1161, 1169, 1188, 1218, 1239, 1256, 1281, 1283, 1289, 1298, 1329, 1337, 1360, 1379, 1399, 1448, 1458, 1461, 1465, 1471, 1474, 1484, 1489, 1491, 1506, 1510, 3018, 3023, 3025, 3031, 3044, 3049, 3062, 3076, 3091, 3093, 3100, 3104, 3104, 3107, 3120, 3126, 3141, 3144, 3735, 3789
Zero-point energy: 181.0 kcal/mol
Entropy at 298.15 K (vibrations below 60 cm^-1 counted as 60): 538.0 J/(mol K)
Rotational constants (GHz): 0.669, 0.599, 0.461

**C[Si](C)(C)[C@@]12SC[C@@H]1CC[C@]2(O)CO, C10H20O2SSi**

Harmonic vibrations (cm^-1): 26, 68, 90, 108, 128, 143, 156, 165, 175, 177, 196, 217, 222, 227, 234, 248, 276, 328, 334, 371, 414, 419, 455, 473, 554, 634, 650, 682, 694, 698, 706, 741, 761, 769, 797, 840, 858, 861, 867, 893, 922, 939, 957, 974, 997, 1022, 1052, 1063, 1083, 1131, 1152, 1171, 1209, 1214, 1239, 1252, 1281, 1282, 1284, 1292, 1298, 1333, 1343, 1361, 1392, 1451, 1455, 1461, 1462, 1467, 1471, 1478, 1482, 1487, 1499, 1523, 3024, 3025, 3029, 3040, 3051, 3054, 3061, 3070, 3098, 3099, 3101, 3103, 3104, 3116, 3119, 3122, 3125, 3143, 3774, 3871
Zero-point energy: 180.5 kcal/mol
Entropy at 298.15 K (vibrations below 60 cm^-1 counted as 60): 549.6 J/(mol K)
Rotational constants (GHz): 0.678, 0.538, 0.441